## Calculated tautomers (gas phase, 298.15 K, ±0.02 eV)

tautomer A: tautomer B, ΔH (A to B) (eV), ΔG (A to B) (eV)
CC(=O)c1cc2ccc(Br)cc2o1: C=C(O)c1cc2ccc(Br)cc2o1, 0.465, 0.489